A relaxed molecule, calculated positions (Å). Atoms in no particular order

| atom | x (Å) | y (Å) | z (Å) |
| --- | --- | --- | --- |
| H1 | -1.897 | 3.494 | -0.209 |
| N2 | 3.621 | -2.944 | -0.876 |
| C3 | 2.508 | -2.095 | -0.434 |
| H4 | -0.833 | 1.340 | -1.108 |
| O5 | 4.647 | -2.926 | -0.211 |
| H6 | -5.123 | 2.208 | -0.093 |
| H7 | 1.709 | 0.090 | 2.003 |
| C8 | -3.281 | 1.912 | -0.156 |
| O9 | -3.406 | 0.886 | -0.776 |
| C10 | -0.719 | 0.392 | 0.795 |
| H11 | -1.658 | -0.158 | 0.738 |
| F12 | -0.563 | 0.788 | 2.122 |
| H13 | -2.032 | 2.720 | 1.349 |
| O14 | -4.332 | 2.661 | 0.224 |
| C15 | 0.422 | -0.502 | 0.396 |
| C16 | -0.786 | 1.643 | -0.063 |
| H17 | 1.250 | -2.728 | -2.041 |
| C18 | 1.331 | -2.102 | -1.167 |
| C19 | 2.670 | -1.320 | 0.702 |
| C20 | -1.978 | 2.521 | 0.278 |
| C21 | 0.285 | -1.298 | -0.741 |
| H22 | 0.141 | 2.199 | 0.082 |
| H23 | -0.647 | -1.293 | -1.291 |
| C24 | 1.613 | -0.517 | 1.115 |
| H25 | 3.601 | -1.354 | 1.244 |
| O26 | 3.455 | -3.616 | -1.883 |

Bonds of each atom but hydrogen, with their lengths:
N2: C3 1.468, O5 1.223, O26 1.222
C3: N2 1.468, C18 1.387, C19 1.385
O5: N2 1.223
C8: O9 1.205, O14 1.345, C20 1.502
O9: C8 1.205
C10: H11 1.090, F12 1.394, C15 1.503, C16 1.518
F12: C10 1.394
O14: H6 0.965, C8 1.345
C15: C10 1.503, C21 1.395, C24 1.391
C16: H4 1.089, C10 1.518, C20 1.519, H22 1.091
C18: C3 1.387, H17 1.078, C21 1.386
C19: C3 1.385, C24 1.390, H25 1.078
C20: H1 1.091, C8 1.502, H13 1.091, C16 1.519
C21: C15 1.395, C18 1.386, H23 1.082
C24: H7 1.080, C15 1.391, C19 1.390
O26: N2 1.222

Double bonds: N2=O5, C8=O9
Aromatic bonds: C3:C18, C3:C19, C15:C21, C15:C24, C18:C21, C19:C24

C10 [C@H]: H11, F12, C15 anticlockwise seen from C16

SMILES: O=C(O)CC[C@H](F)c1ccc([N+](=O)[O-])cc1

Atoms in the order of the SMILES: O9, C8, O14, C20, C16, C10, F12, C15, C21, C18, C3, N2, O5, O26, C19, C24